Conformers, computed (gas phase, atoms numbered as in the SMILES, hydrogens last, ±0.1 kcal/mol)

CN(C)[C@@H]1CC[C@@H]1c1ccc(C#N)cc1

conformer,shape,ΔE (kcal/mol)
1,C1-N2-C4-C5 174°; C6-C7-C8-C9 127°,0.00
2,C1-N2-C4-C5 -179°; C6-C7-C8-C9 -41°,1.08
3,C1-N2-C4-C5 -78°; C6-C7-C8-C9 28°,2.07
4,C1-N2-C4-C5 54°; C6-C7-C8-C9 162°,2.51

CN(C)[C@@H]1CC[C@H]1c1ccc(C#N)cc1

conformer,shape,ΔE (kcal/mol)
1,C1-N2-C4-C5 172°; C6-C7-C8-C9 54°,0.00
2,C1-N2-C4-C5 -76°; C6-C7-C8-C9 -32°,1.41
3,C1-N2-C4-C5 60°; C6-C7-C8-C9 -133°,1.64
4,C1-N2-C4-C5 48°; C6-C7-C8-C9 48°,2.38

CN(C)[C@@H]1CC[C@@H]1c1ccc(C(F)(F)F)cc1

conformer,shape,ΔE (kcal/mol)
1,C1-N2-C4-C5 -64°; C6-C7-C8-C9 129°; C10-C11-C12-F13 116°,0.00
2,C1-N2-C4-C5 -64°; C6-C7-C8-C9 129°; C10-C11-C12-F13 152°,0.01
3,C1-N2-C4-C5 174°; C6-C7-C8-C9 116°; C10-C11-C12-F13 -27°,0.10
4,C1-N2-C4-C5 -180°; C6-C7-C8-C9 140°; C10-C11-C12-F13 91°,1.05